**Acidities of O=[N+]([O-])CC=CCc1ccccc1, computed (gas phase, 298.15 K, from a machine-learned potential, ±2 kJ/mol)**

ion formed: atom | deprotonation enthalpy (kJ/mol)
- O=[N+]([O-])[CH-]C=CCc1ccccc1: C | 1429.0